Distorted molecules, computed positions (nm) and forces (kJ/mol/nm, ±9). Atoms in the order of the SMILES, hydrogens last

C=C(C)/C=C\C(=O)CCC

Energy above the relaxed shape: 208.0 kJ/mol

Positions:
C1 0.3243 -0.2192 -0.0133
C2 0.1993 -0.1414 -0.0084
C3 0.1114 -0.1491 0.1020
C4 0.1836 -0.0617 -0.1125
C5 0.0748 0.0202 -0.1537
C6 -0.0607 0.0132 -0.0909
O7 -0.1181 -0.0871 -0.0502
C8 -0.1350 0.1578 -0.0818
C9 -0.2568 0.1540 -0.0024
C10 -0.2254 0.1446 0.1504
H11 0.3943 -0.2125 -0.0912
H12 0.3449 -0.2807 0.0655
H13 0.1649 -0.2066 0.1954
H14 0.0164 -0.2000 0.0726
H15 0.0931 -0.0529 0.1421
H16 0.2716 -0.0527 -0.1854
H17 0.0816 0.0930 -0.2339
H18 -0.1494 0.1839 -0.1847
H19 -0.0539 0.2181 -0.0412
H20 -0.3202 0.0727 -0.0373
H21 -0.3086 0.2475 -0.0093
H22 -0.3190 0.1429 0.2012
H23 -0.1771 0.0401 0.1684
H24 -0.1731 0.2162 0.1923

Forces:
C1 -4429 3005 -62
C2 6065 -4841 1277
C3 -398 -2931 3790
C4 -1286 5145 -6775
C5 690 -1912 1567
C6 -1346 1247 284
O7 700 641 -565
C8 2803 -2273 -664
C9 -216 450 2041
C10 -2032 -6091 -2512
H11 542 285 -986
H12 504 -1562 1837
H13 -1340 1042 -2265
H14 719 498 615
H15 -624 1028 248
H16 -1147 -138 1169
H17 349 -223 36
H18 -148 422 -660
H19 -243 514 39
H20 -96 32 314
H21 -554 482 -578
H22 -752 -171 511
H23 -606 1834 -33
H24 2843 3515 1378

C=C(CN)CO/C=C/OC(F)(F)F

Energy above the relaxed shape: 37.8 kJ/mol

Positions:
C1 -0.0730 -0.1983 -0.0586
C2 -0.1388 -0.0911 -0.0106
C3 -0.1793 -0.0860 0.1350
N4 -0.0945 0.0049 0.2078
C5 -0.1679 0.0311 -0.0883
O6 -0.0901 0.0459 -0.2065
C7 0.0376 0.0863 -0.1818
C8 0.0939 0.1167 -0.0682
O9 0.2259 0.1691 -0.0771
C10 0.3172 0.0931 -0.0016
F11 0.3312 -0.0260 -0.0505
F12 0.2745 0.0866 0.1273
F13 0.4340 0.1545 -0.0058
H14 -0.0404 -0.1976 -0.1641
H15 -0.0568 -0.2857 0.0000
H16 -0.2849 -0.0497 0.1385
H17 -0.1839 -0.1887 0.1765
H18 -0.1303 0.0233 0.3021
H19 -0.0060 -0.0320 0.2228
H20 -0.1561 0.1242 -0.0252
H21 -0.2678 0.0302 -0.1261
H22 0.0939 0.0962 -0.2793
H23 0.0483 0.1110 0.0279

Forces:
C1 -486 1228 -1179
C2 814 -1243 796
C3 -1358 -619 -323
N4 -1594 1330 800
C5 365 1416 2
O6 615 76 571
C7 -142 -275 -3390
C8 1227 583 618
O9 553 -1097 1183
C10 -1560 2220 -282
F11 40 -1114 39
F12 581 -298 -788
F13 -218 3 178
H14 -114 -139 703
H15 141 -369 357
H16 688 -11 155
H17 188 329 -226
H18 -32 -32 -642
H19 1850 -896 18
H20 -137 -956 -437
H21 -829 -90 -17
H22 -596 -110 1356
H23 6 63 506

C[S@](=O)C(=O)C(=O)S

Energy above the relaxed shape: 69.0 kJ/mol

Positions:
C1 0.0142 0.0000 0.1804
S2 0.0625 0.1306 0.0695
O3 -0.0182 0.2431 0.0982
C4 -0.0124 0.0474 -0.0766
O5 -0.1085 0.0949 -0.1356
C6 0.0567 -0.0869 -0.1264
O7 0.1443 -0.1276 -0.0712
S8 -0.0221 -0.1516 -0.2763
H9 -0.0991 -0.0087 0.1787
H10 0.0610 -0.1031 0.1587
H11 0.0397 0.0311 0.2835
H12 -0.1131 -0.0564 -0.2814

Forces:
C1 -1061 -1999 834
S2 2083 -2272 -871
O3 -1839 2594 679
C4 -1794 -4 -1489
O5 1644 -402 1262
C6 -7233 4099 -4259
O7 6959 -3672 4033
S8 773 -599 347
H9 1235 97 -130
H10 -562 1759 171
H11 122 -35 -638
H12 -326 435 60

NCC(=O)OO[N+](=O)[O-]

Energy above the relaxed shape: 127.7 kJ/mol

Positions:
N1 -0.1866 -0.1480 -0.0819
C2 -0.0745 -0.1387 0.0000
C3 0.0105 -0.0148 -0.0312
O4 -0.0093 0.0683 -0.1060
O5 0.1309 -0.0220 0.0415
O6 0.2010 0.0945 0.0263
N7 0.1591 0.2141 0.0844
O8 0.2407 0.2960 0.0878
O9 0.0631 0.2080 0.1608
H10 -0.1709 -0.1401 -0.1767
H11 -0.2388 -0.0660 -0.0613
H12 -0.0970 -0.1323 0.1008
H13 -0.0215 -0.2237 -0.0250

Forces:
N1 -2488 402 1655
C2 1337 1428 -1616
C3 1206 -4039 2576
O4 -1298 3785 -3124
O5 -1627 -182 1262
O6 3088 230 -2548
N7 -3194 -1688 5322
O8 2385 2033 -1940
O9 -488 -378 -1619
H10 918 -130 -2178
H11 -1145 505 -12
H12 -569 -298 1894
H13 1875 -1666 330